# Bonds broken and formed (computed, gas phase, 298.15 K, bond dissociation enthalpies in kJ/mol, ±2 kJ/mol)

C=Cc1cc(Br)on1 + F → C=Cc1cc(F)on1 + Br: ΔH 17.7 kJ/mol
  broken: C-Br in C=Cc1cc(Br)on1 353.2, F-H in F 570.3
  formed: C-F in C=Cc1cc(F)on1 541.1, Br-H in Br 364.7